## Electron affinities of radicals, computed (gas phase, 298.15 K, from a machine-learned potential, ±0.5 kcal/mol)

radical,anion,electron affinity (kcal/mol)
CCCN=C[CH]C(C)=O,CCCN=C[CH-]C(C)=O,52.6
[CH2]C(=O)CC=NCCC,[CH2-]C(=O)CC=NCCC,48.5
CCCN=C[CH]C=O,CCCN=C[CH-]C=O,55.3
CCCN=CC[NH],CCCN=CC[NH-],24.2
CCCN=CC[N]C(C)=O,CCCN=CC[N-]C(C)=O,67.4
[CH2]C(=O)NCC=NCCC,[CH2-]C(=O)NCC=NCCC,36.9
[CH2]C(=O)OCC=NCCC,[CH2-]C(=O)OCC=NCCC,45.1
CCCN=CC[S],CCCN=CC[S-],53.8
CCCN=C[CH]S(C)(=O)=O,CCCN=C[CH-]S(C)(=O)=O,62.4
[CH2]S(=O)(=O)CC=NCCC,[CH2-]S(=O)(=O)CC=NCCC,55.1
CCN=CCC[O],CCN=CCC[O-],47.6
CCN=CC[N]C(C)=O,CCN=CC[N-]C(C)=O,67.4
[CH2]C(=O)NCC=NCC,[CH2-]C(=O)NCC=NCC,37.2